Conformers (computed, isolated molecules, atoms numbered as in the SMILES, hydrogens last, machine-learned potential, ±0.1 kcal/mol)

CCC(=O)N[C@]12CC[C@]1(C(F)F)C[C@@](C)(C(C)(C)C)C2:

conformer	shape	relative energy (kcal/mol)
1	C1-C2-C3-O4 -50°; C2-C3-N5-C6 179°; C3-N5-C6-C7 -79°; C8-C9-C10-F11 29°; C13-C14-C16-C17 173°	0.00
2	C1-C2-C3-O4 -27°; C2-C3-N5-C6 175°; C3-N5-C6-C7 -77°; C8-C9-C10-F11 -87°; C13-C14-C16-C17 53°	0.02
3	C1-C2-C3-O4 -16°; C2-C3-N5-C6 177°; C3-N5-C6-C7 -77°; C8-C9-C10-F11 -89°; C13-C14-C16-C17 -67°	0.07
4	C1-C2-C3-O4 0°; C2-C3-N5-C6 178°; C3-N5-C6-C7 -78°; C8-C9-C10-F11 -88°; C13-C14-C16-C17 53°	0.11
5	C1-C2-C3-O4 -44°; C2-C3-N5-C6 0°; C3-N5-C6-C7 -80°; C8-C9-C10-F11 32°; C13-C14-C16-C17 -68°	2.21

CCC(=O)N[C@]12CC[C@@]1(C(F)F)C[C@](C)(C(C)(C)C)C2:

conformer	shape	relative energy (kcal/mol)
1	C1-C2-C3-O4 -57°; C2-C3-N5-C6 -174°; C3-N5-C6-C7 161°; C8-C9-C10-F11 65°; C13-C14-C16-C17 -49°	0.00
2	C1-C2-C3-O4 -4°; C2-C3-N5-C6 -176°; C3-N5-C6-C7 162°; C8-C9-C10-F11 66°; C13-C14-C16-C17 -48°	0.22
3	C1-C2-C3-O4 -3°; C2-C3-N5-C6 179°; C3-N5-C6-C7 46°; C8-C9-C10-F11 -164°; C13-C14-C16-C17 173°	1.73
4	C1-C2-C3-O4 3°; C2-C3-N5-C6 -176°; C3-N5-C6-C7 -66°; C8-C9-C10-F11 75°; C13-C14-C16-C17 -63°	2.60
5	C1-C2-C3-O4 5°; C2-C3-N5-C6 -171°; C3-N5-C6-C7 -65°; C8-C9-C10-F11 77°; C13-C14-C16-C17 67°	2.77

COC(=O)C[C@H](C1CCC1)[C@H]1CS[C@H]2CNCC[C@H]12:

conformer	shape	relative energy (kcal/mol)
1	C1-O2-C3-O4 0°; O2-C3-C5-C6 -120°; C3-C5-C6-C7 -172°; C5-C6-C7-C8 62°; C5-C6-C11-C12 67°; S13 on C14 equatorial; C11 on C19 equatorial	0.00
2	C1-O2-C3-O4 -2°; O2-C3-C5-C6 -58°; C3-C5-C6-C7 -66°; C5-C6-C7-C8 67°; C5-C6-C11-C12 67°; S13 on C14 equatorial; C11 on C19 equatorial	1.11
3	C1-O2-C3-O4 0°; O2-C3-C5-C6 129°; C3-C5-C6-C7 60°; C5-C6-C7-C8 60°; C5-C6-C11-C12 -71°; S13 on C14 equatorial; C11 on C19 equatorial	1.54
4	C1-O2-C3-O4 -1°; O2-C3-C5-C6 -72°; C3-C5-C6-C7 59°; C5-C6-C7-C8 165°; C5-C6-C11-C12 -73°; S13 on C14 equatorial; C11 on C19 equatorial	1.77
5	C1-O2-C3-O4 -1°; O2-C3-C5-C6 -63°; C3-C5-C6-C7 -62°; C5-C6-C7-C8 75°; C5-C6-C11-C12 64°; S13 on C14 equatorial; C11 on C19 equatorial	2.08

COC(=O)C[C@H](C1CCC1)[C@H]1CS[C@H]2CNCC[C@@H]12:

conformer	shape	relative energy (kcal/mol)
1	C1-O2-C3-O4 0°; O2-C3-C5-C6 138°; C3-C5-C6-C7 -78°; C5-C6-C7-C8 161°; C5-C6-C11-C12 179°; S13 on C14 axial; C11 on C19 equatorial	0.00
2	C1-O2-C3-O4 -1°; O2-C3-C5-C6 -55°; C3-C5-C6-C7 -69°; C5-C6-C7-C8 164°; C5-C6-C11-C12 -179°; S13 on C14 axial; C11 on C19 equatorial	0.52
3	C1-O2-C3-O4 -2°; O2-C3-C5-C6 -111°; C3-C5-C6-C7 66°; C5-C6-C7-C8 38°; C5-C6-C11-C12 -175°; S13 on C14 axial; C11 on C19 equatorial	0.70
4	C1-O2-C3-O4 0°; O2-C3-C5-C6 -136°; C3-C5-C6-C7 -153°; C5-C6-C7-C8 -53°; C5-C6-C11-C12 172°; S13 on C14 axial; C11 on C19 equatorial	2.91
5	C1-O2-C3-O4 0°; O2-C3-C5-C6 -180°; C3-C5-C6-C7 66°; C5-C6-C7-C8 156°; C5-C6-C11-C12 121°; S13 on C14 axial; C11 on C19 equatorial	3.18

COC(=O)C[C@H](C1CCC1)[C@H]1CS[C@@H]2CNCC[C@H]12:

conformer	shape	relative energy (kcal/mol)
1	C1-O2-C3-O4 -1°; O2-C3-C5-C6 -117°; C3-C5-C6-C7 -175°; C5-C6-C7-C8 166°; C5-C6-C11-C12 68°	0.00
2	C1-O2-C3-O4 1°; O2-C3-C5-C6 -160°; C3-C5-C6-C7 -165°; C5-C6-C7-C8 63°; C5-C6-C11-C12 76°	0.01
3	C1-O2-C3-O4 1°; O2-C3-C5-C6 -152°; C3-C5-C6-C7 -164°; C5-C6-C7-C8 -39°; C5-C6-C11-C12 72°	1.25
4	C1-O2-C3-O4 2°; O2-C3-C5-C6 116°; C3-C5-C6-C7 67°; C5-C6-C7-C8 35°; C5-C6-C11-C12 64°; S13 on C14 equatorial; C11 on C19 axial	1.27
5	C1-O2-C3-O4 0°; O2-C3-C5-C6 -53°; C3-C5-C6-C7 -61°; C5-C6-C7-C8 153°; C5-C6-C11-C12 55°; S13 on C14 equatorial; C11 on C19 axial	1.53

COC(=O)C[C@H](C1CCC1)[C@@H]1CS[C@H]2CNCC[C@@H]12:

conformer	shape	relative energy (kcal/mol)
1	C1-O2-C3-O4 -2°; O2-C3-C5-C6 -63°; C3-C5-C6-C7 -58°; C5-C6-C7-C8 74°; C5-C6-C11-C12 69°; S13 on C14 equatorial; C11 on C19 axial	0.00
2	C1-O2-C3-O4 2°; O2-C3-C5-C6 103°; C3-C5-C6-C7 67°; C5-C6-C7-C8 54°; C5-C6-C11-C12 -155°; S13 on C14 axial; C11 on C19 equatorial	1.69
3	C1-O2-C3-O4 -1°; O2-C3-C5-C6 -64°; C3-C5-C6-C7 -61°; C5-C6-C7-C8 177°; C5-C6-C11-C12 65°; S13 on C14 axial; C11 on C19 equatorial	1.88
4	C1-O2-C3-O4 1°; O2-C3-C5-C6 -144°; C3-C5-C6-C7 -166°; C5-C6-C7-C8 68°; C5-C6-C11-C12 -163°; S13 on C14 axial; C11 on C19 equatorial	2.51
5	C1-O2-C3-O4 0°; O2-C3-C5-C6 -151°; C3-C5-C6-C7 -169°; C5-C6-C7-C8 -39°; C5-C6-C11-C12 -173°; S13 on C14 equatorial; C11 on C19 axial	3.19